Distorted molecules: computed positions (Å) and forces (eV/Å, ±0.009); atoms in the order of the SMILES, hydrogens last

# CC#CCC(=O)/C=C(\O)B(O)O

Energy above the relaxed shape: 2.320 eV

atom	x (Å)	y (Å)	z (Å)	Fx (eV/Å)	Fy (eV/Å)	Fz (eV/Å)
C1	3.714	-0.349	1.650	-7.654	8.308	2.514
C2	2.225	-0.664	1.699	2.761	-0.041	0.253
C3	1.126	-1.119	1.837	-2.162	0.653	-0.149
C4	-0.318	-1.377	1.839	-0.627	-3.846	0.746
C5	-1.157	-1.057	0.620	-1.009	-2.848	0.669
O6	-2.157	-1.801	0.394	1.132	0.959	0.421
C7	-0.765	-0.013	-0.181	-1.170	3.441	-3.123
C8	-1.589	0.400	-1.276	2.651	-1.458	2.136
O9	-2.653	-0.322	-1.556	-0.808	2.936	-3.551
B10	-1.173	1.609	-2.291	-1.094	0.096	1.419
O11	-2.021	1.939	-3.282	-1.756	-1.809	-0.657
O12	-0.159	2.433	-1.950	0.796	2.453	-2.193
H13	3.878	0.417	2.514	0.102	-1.474	-1.482
H14	3.818	0.160	0.766	0.945	1.089	-2.130
H15	4.202	-1.119	1.741	5.290	-7.790	0.889
H16	-0.914	-0.951	2.672	0.819	-0.197	-0.068
H17	-0.440	-2.596	1.928	0.095	2.957	0.039
H18	0.034	0.655	0.113	0.137	-0.318	-0.156
H19	-2.855	-1.090	-1.071	0.507	-1.707	2.200
H20	-2.760	1.248	-3.318	1.477	1.508	-0.038
H21	-0.066	3.248	-2.620	-0.433	-2.912	2.259

# CC(C)(C)[C@@H](c1ccccc1)[C@H]1CO1

Energy above the relaxed shape: 0.578 eV

atom	x (Å)	y (Å)	z (Å)	Fx (eV/Å)	Fy (eV/Å)	Fz (eV/Å)
C1	1.146	-0.175	-1.919	0.373	-1.124	-0.427
C2	0.962	-1.142	-0.743	-0.193	2.738	0.926
C3	0.903	-2.509	-1.237	0.835	-3.146	1.167
C4	2.125	-0.984	0.222	1.705	0.846	-0.852
C5	-0.305	-0.788	0.089	-0.797	2.279	-1.713
C6	-0.339	0.612	0.770	0.421	-2.927	-0.417
C7	-0.191	0.642	2.138	0.081	1.772	0.664
C8	-0.176	1.890	2.806	-0.053	-0.924	-1.103
C9	-0.286	3.063	2.072	-0.233	0.789	0.472
C10	-0.458	2.993	0.684	-0.030	0.491	0.977
C11	-0.505	1.760	0.067	0.014	1.637	-2.147
C12	-1.561	-1.031	-0.739	-1.402	-0.220	0.571
C13	-2.875	-0.305	-0.568	1.166	-1.896	-0.580
O14	-2.043	-0.083	-1.696	0.416	-0.046	-0.232
H15	0.318	-0.158	-2.616	-0.391	-0.135	0.046
H16	2.003	-0.537	-2.492	0.128	0.183	-0.006
H17	1.335	0.822	-1.614	0.254	0.857	0.388
H18	0.189	-2.685	-1.995	-0.736	0.013	-0.969
H19	0.640	-3.250	-0.406	0.361	0.898	-0.857
H20	1.894	-2.836	-1.614	-0.514	0.223	0.090
H21	3.087	-1.248	-0.287	-0.704	0.192	0.291
H22	2.253	0.062	0.588	-0.280	-0.754	-0.239
H23	2.051	-1.642	1.062	-0.226	-0.425	0.652
H24	-0.319	-1.479	0.868	-0.229	-1.394	1.428
H25	-0.048	-0.261	2.681	0.007	-0.533	0.390
H26	-0.080	1.903	3.861	0.123	0.132	0.802
H27	-0.287	4.041	2.608	0.061	-0.899	-0.628
H28	-0.574	3.911	0.126	0.012	-0.070	-0.137
H29	-0.625	1.761	-1.029	-0.021	-0.267	0.778
H30	-1.661	-2.079	-1.045	-0.023	0.434	-0.180
H31	-2.907	0.468	0.129	-0.109	1.280	0.943
H32	-3.795	-0.841	-0.757	-0.014	-0.003	-0.102